Computed conformers (isolated molecules, atoms numbered as in the SMILES, hydrogens last, ±0.4 kJ/mol)

Cc1nc(/C(=N\O)N(C)CO)c(C)c(N(C)C)n1:

| conformer | shape | ΔE (kJ/mol) |
| --- | --- | --- |
| 1 | N3-C4-C5-N6 -107°; C5-N6-O7-H22 174°; C4-C5-N8-C9 -171°; C5-N8-C10-O11 -70°; N8-C10-O11-H28 72°; hydrogen bond O11-H···N3 2.03 Å | 0.00 |
| 2 | N3-C4-C5-N6 -98°; C5-N6-O7-H22 176°; C4-C5-N8-C9 -171°; C5-N8-C10-O11 -68°; N8-C10-O11-H28 72°; hydrogen bond O11-H···N3 2.05 Å | 2.56 |
| 3 | N3-C4-C5-N6 -99°; C5-N6-O7-H22 176°; C4-C5-N8-C9 -171°; C5-N8-C10-O11 -68°; N8-C10-O11-H28 72°; hydrogen bond O11-H···N3 2.05 Å | 2.83 |

CP(C)C[C@H]([SiH3])CO:

| conformer | shape | ΔE (kJ/mol) |
| --- | --- | --- |
| 1 | C1-P2-C4-C5 72°; P2-C4-C5-Si6 -177°; C4-C5-C7-O8 -75°; C5-C7-O8-H23 68° | 0.00 |
| 2 | C1-P2-C4-C5 161°; P2-C4-C5-Si6 69°; C4-C5-C7-O8 85°; C5-C7-O8-H23 -65° | 4.75 |
| 3 | C1-P2-C4-C5 71°; P2-C4-C5-Si6 -178°; C4-C5-C7-O8 171°; C5-C7-O8-H23 -180° | 6.97 |
| 4 | C1-P2-C4-C5 -176°; P2-C4-C5-Si6 -73°; C4-C5-C7-O8 -62°; C5-C7-O8-H23 177° | 9.47 |
| 5 | C1-P2-C4-C5 -179°; P2-C4-C5-Si6 -163°; C4-C5-C7-O8 60°; C5-C7-O8-H23 67° | 9.88 |